# Reaction enthalpies from bond strengths (computed, isolated molecules, 298.15 K, bond dissociation enthalpies in kJ/mol, ±2 kJ/mol)

CC1CCC(CCO)C1=O + chlorine, ClCl -> CC1C(=O)C(CCO)CC1Cl + hydrogen chloride, Cl: ΔH -128.0 kJ/mol
  broken: C-H in CC1CCC(CCO)C1=O 416.4, Cl-Cl in chlorine, ClCl 242.0
  formed: C-Cl in CC1C(=O)C(CCO)CC1Cl 355.3, H-Cl in hydrogen chloride, Cl 431.1